Tautomeric equilibria, computed (gas phase, 298.15 K, machine-learned potential, ±0.6 kcal/mol):

{"tautomer_a": "NCOc1nnn[nH]1", "tautomer_b": "NCOc1nn[nH]n1", "delta_h_a_to_b_kcal_per_mol": 0.4, "delta_g_a_to_b_kcal_per_mol": 0.5, "b_at_equilibrium": 31}
{"tautomer_a": "C#CC(CO)N=C(O)c1ccccc1", "tautomer_b": "C#CC(CO)NC(=O)c1ccccc1", "delta_h_a_to_b_kcal_per_mol": -11.4, "delta_g_a_to_b_kcal_per_mol": -11.6, "b_at_equilibrium": ">99"}
{"tautomer_a": "C=C(O)OC1CCN(C(F)(F)F)CC1", "tautomer_b": "CC(=O)OC1CCN(C(F)(F)F)CC1", "delta_h_a_to_b_kcal_per_mol": -28.3, "delta_g_a_to_b_kcal_per_mol": -29.1, "b_at_equilibrium": ">99"}